**Conformers (calculated, isolated molecules, atoms numbered as in the SMILES, hydrogens last, ±0.4 kJ/mol)**

COc1ccc([C@@H](O)/C=C/C(=O)C=O)cc1

| conformer | shape | ΔE (kJ/mol) |
| --- | --- | --- |
| 1 | C1-O2-C3-C4 0°; C5-C6-C7-O8 118°; C6-C7-O8-H23 -46°; C6-C7-C9-C10 -121°; C9-C10-C11-O12 -1° | 0.00 |
| 2 | C1-O2-C3-C4 1°; C5-C6-C7-O8 121°; C6-C7-O8-H23 -45°; C6-C7-C9-C10 -119°; C9-C10-C11-O12 -178° | 2.69 |
| 3 | C1-O2-C3-C4 1°; C5-C6-C7-O8 127°; C6-C7-O8-H23 -46°; C6-C7-C9-C10 -117°; C9-C10-C11-O12 -174° | 2.72 |
| 4 | C1-O2-C3-C4 -1°; C5-C6-C7-O8 -54°; C6-C7-O8-H23 -47°; C6-C7-C9-C10 -118°; C9-C10-C11-O12 -176° | 3.14 |
| 5 | C1-O2-C3-C4 179°; C5-C6-C7-O8 139°; C6-C7-O8-H23 -49°; C6-C7-C9-C10 109°; C9-C10-C11-O12 3° | 4.63 |

COc1ccc([C@@H](O)/C=C\C(=O)CC(=O)O)cc1

| conformer | shape | ΔE (kJ/mol) |
| --- | --- | --- |
| 1 | C1-O2-C3-C4 1°; C5-C6-C7-O8 165°; C6-C7-O8-H25 -168°; C6-C7-C9-C10 157°; C9-C10-C11-O12 30°; hydrogen bond O8-H···O12 2.10 Å | 0.00 |
| 2 | C1-O2-C3-C4 179°; C5-C6-C7-O8 -28°; C6-C7-O8-H25 -168°; C6-C7-C9-C10 163°; C9-C10-C11-O12 20°; hydrogen bond O8-H···O12 2.02 Å | 0.08 |
| 3 | C1-O2-C3-C4 -179°; C5-C6-C7-O8 142°; C6-C7-O8-H25 -55°; C6-C7-C9-C10 96°; C9-C10-C11-O12 -14° | 0.17 |
| 4 | C1-O2-C3-C4 -180°; C5-C6-C7-O8 -31°; C6-C7-O8-H25 -167°; C6-C7-C9-C10 162°; C9-C10-C11-O12 20°; hydrogen bond O8-H···O12 2.09 Å; hydrogen bond O16-H···O12 1.76 Å | 0.43 |
| 5 | C1-O2-C3-C4 -179°; C5-C6-C7-O8 178°; C6-C7-O8-H25 -166°; C6-C7-C9-C10 163°; C9-C10-C11-O12 22°; hydrogen bond O8-H···O12 2.01 Å | 1.18 |